**Computed bonds broken and formed (isolated molecules, 298.15 K, bond dissociation enthalpies in kJ/mol, ±1.9 kJ/mol)**

CC(=S)OCO + chloromethane (CCl) → methanol (CO) + CC(=S)OCCl
Broken: O-C in CC(=S)OCO 421, C-Cl in chloromethane (CCl) 350
Formed: O-C in methanol (CO) 384, C-Cl in CC(=S)OCCl 342
ΔH = 771 - 726 = 45 kJ/mol